Computed positions (Å) and forces (kJ/mol/Å, ±0.9), distorted molecules. Atoms in the order of the SMILES, hydrogens last

**N=Cc1ccc(Cl)cc1**

Energy above the relaxed shape: 15.3 kJ/mol

{"atoms": ["N", "C", "C", "C", "C", "C", "Cl", "C", "C", "H", "H", "H", "H", "H", "H"],
 "positions": [[2.129, -1.6, -1.427], [1.175, -1.687, -0.544], [0.336, -0.543, -0.147], [-0.671, -0.713, 0.771], [-1.476, 0.326, 1.164], [-1.21, 1.591, 0.632], [-2.183, 2.943, 1.096], [-0.178, 1.807, -0.303], [0.594, 0.739, -0.666], [2.585, -2.458, -1.569], [0.856, -2.669, -0.091], [-0.91, -1.709, 1.153], [-2.284, 0.228, 1.874], [-0.037, 2.826, -0.656], [1.403, 0.872, -1.342]],
 "forces": [[-183.4, 165.1, 150.0], [51.7, -96.5, -96.0], [105.1, 31.6, -55.9], [-59.7, -126.1, 29.2], [-15.5, 149.6, -3.5], [7.9, -16.1, -21.6], [-3.5, -4.3, 6.0], [-91.3, 46.7, 86.0], [-5.1, -52.7, 12.8], [51.9, -145.4, -15.1], [45.3, 81.9, -26.8], [28.1, 22.1, -8.4], [3.1, -17.9, -1.2], [15.6, -33.6, -8.7], [49.6, -4.4, -46.5]]}

Bond to hydrogen, length, relaxed length, force on H away from its neighbour:
N1–H10 0.982 1.016 153.3
C2–H11 1.128 1.093 -94.9
C4–H12 1.093 1.082 -29.2
C5–H13 1.080 1.080 -1.5
C8–H14 1.088 1.079 -26.6
C9–H15 1.063 1.081 66.8

**C#CC[C@H](c1ccccc1)c1ccc(F)cc1**

Energy above the relaxed shape: 105.6 kJ/mol

{"atoms": ["C", "C", "C", "C", "C", "C", "C", "C", "C", "C", "C", "C", "C", "C", "F", "C", "C", "H", "H", "H", "H", "H", "H", "H", "H", "H", "H", "H", "H", "H"],
 "positions": [[-1.824, 2.108, -3.138], [-1.407, 1.109, -2.642], [-0.854, -0.12, -1.995], [0.24, 0.249, -0.992], [0.741, -1.095, -0.423], [0.062, -1.861, 0.456], [0.598, -3.057, 0.921], [1.749, -3.542, 0.424], [2.526, -2.734, -0.423], [2.01, -1.522, -0.86], [-0.327, 1.074, 0.242], [0.696, 1.619, 1.057], [0.313, 2.343, 2.154], [-1.017, 2.565, 2.453], [-1.37, 3.366, 3.56], [-1.998, 2.086, 1.648], [-1.623, 1.28, 0.575], [-2.173, 3.023, -3.621], [-1.725, -0.642, -1.582], [-0.412, -0.794, -2.747], [0.918, 0.784, -1.423], [-0.945, -1.573, 0.833], [0.015, -3.685, 1.644], [2.275, -4.439, 0.745], [3.462, -3.099, -0.831], [2.528, -0.913, -1.575], [1.778, 1.449, 0.915], [1.08, 2.806, 2.79], [-3.022, 2.218, 1.926], [-2.383, 0.916, -0.08]],
 "forces": [[-79.7, 214.0, -113.7], [92.8, -193.6, 64.9], [-53.8, 101.0, -105.5], [-607.2, -383.5, 465.7], [182.2, 173.3, -154.8], [-198.6, -36.9, 140.9], [-222.9, -108.0, 123.5], [300.0, -8.6, -41.1], [-45.2, 5.9, -68.7], [-38.1, -40.6, 29.1], [314.5, -54.0, -129.2], [-36.7, -38.1, -5.8], [117.4, 111.5, 134.3], [-27.8, 134.1, 125.4], [67.9, -123.0, -156.3], [-31.2, -63.7, 36.8], [-89.8, 39.3, -42.8], [28.7, -88.5, 51.1], [45.5, -11.0, 35.1], [-23.9, 31.2, 10.3], [416.1, 283.7, -244.8], [89.2, -2.3, -31.0], [53.4, 78.1, -71.6], [-72.1, -10.5, 17.1], [-4.0, 6.5, 21.1], [34.3, 16.2, -14.7], [-81.3, 2.8, -28.4], [-41.4, -27.7, -17.6], [-41.6, 17.1, -9.4], [-46.9, -24.4, -20.0]]}

Bond to hydrogen, length, relaxed length, force on H away from its neighbour:
C1–H18 1.092 1.062 -105.9
C3–H19 1.096 1.091 -17.7
C3–H20 1.102 1.091 -35.7
C4–H21 0.965 1.092 558.8
C6–H22 1.113 1.083 -91.8
C7–H23 1.121 1.081 -117.7
C8–H24 1.088 1.081 -21.2
C9–H25 1.084 1.080 -13.6
C10–H26 1.073 1.083 35.6
C12–H27 1.104 1.082 -76.4
C13–H28 1.099 1.080 -50.8
C16–H29 1.069 1.081 39.5
C17–H30 1.067 1.081 54.0

**C#Cc1nccc(C(F)(F)F)n1**

Energy above the relaxed shape: 120.1 kJ/mol

{"atoms": ["C", "C", "C", "N", "C", "C", "C", "C", "F", "F", "F", "N", "H", "H", "H"],
 "positions": [[0.222, 3.866, 0.155], [-0.093, 2.693, 0.272], [-0.311, 1.225, 0.29], [-1.497, 0.829, 0.821], [-1.676, -0.486, 0.831], [-0.759, -1.313, 0.344], [0.319, -0.909, -0.144], [1.434, -1.763, -0.828], [1.591, -1.375, -2.06], [1.008, -3.036, -0.732], [2.594, -1.672, -0.203], [0.634, 0.423, -0.253], [0.359, 4.908, 0.214], [-2.684, -0.773, 1.315], [-1.017, -2.496, 0.372]],
 "forces": [[-66.8, -162.0, 44.0], [55.8, -35.3, -39.8], [34.6, 87.3, -49.2], [68.4, 15.1, -11.6], [-396.4, 258.3, 214.5], [-520.5, -875.9, 199.1], [781.0, 393.8, -396.1], [-197.8, 24.1, 206.4], [11.3, -33.7, -86.3], [58.8, -17.5, -75.8], [19.2, 0.8, 7.7], [-121.1, 18.4, 106.2], [15.7, 40.2, -13.4], [182.0, -0.3, -98.3], [75.9, 286.8, -7.4]]}

Bond to hydrogen, length, relaxed length, force on H away from its neighbour:
C1–H13 1.053 1.062 41.1
C5–H14 1.154 1.081 -200.1
C6–H15 1.211 1.077 -296.5

**COCC[C@H]([SiH3])N=O**

Energy above the relaxed shape: 29.3 kJ/mol

{"atoms": ["C", "O", "C", "C", "C", "Si", "N", "O", "H", "H", "H", "H", "H", "H", "H", "H", "H", "H", "H"],
 "positions": [[-1.298, 1.457, 1.76], [-0.351, 0.629, 1.173], [0.279, 1.355, 0.019], [1.202, 0.297, -0.621], [0.438, -0.819, -1.24], [-0.487, -1.996, -0.026], [1.227, -1.714, -2.055], [2.431, -1.602, -1.906], [-2.134, 1.741, 1.006], [-0.847, 2.376, 2.174], [-1.758, 0.886, 2.567], [-0.543, 1.732, -0.654], [0.837, 2.197, 0.422], [1.928, -0.054, 0.08], [1.748, 0.833, -1.416], [-0.37, -0.472, -1.931], [0.263, -2.135, 1.206], [-0.647, -3.283, -0.707], [-1.837, -1.497, 0.278]],
 "forces": [[-156.1, 48.9, -38.7], [99.9, 109.9, -180.0], [-70.8, -185.4, 101.2], [-55.0, 214.5, -64.7], [-120.1, -30.7, -20.9], [-41.7, 32.1, -17.2], [58.4, -30.8, -36.8], [-21.1, -6.9, -3.0], [119.5, -27.8, 108.9], [-18.8, -22.2, -19.1], [-2.2, 14.8, -0.3], [77.2, -44.7, 47.0], [5.9, 9.5, -2.8], [34.0, -13.1, 52.8], [6.1, -28.2, 17.7], [46.0, -14.4, 42.6], [32.9, -11.9, 27.9], [7.9, -19.0, -7.1], [-1.9, 5.5, -7.8]]}

Bond to hydrogen, length, relaxed length, force on H away from its neighbour:
C1–H9 1.161 1.094 -163.6
C1–H10 1.104 1.094 -33.3
C1–H11 1.090 1.085 -7.0
C3–H12 1.127 1.098 -99.3
C3–H13 1.088 1.096 9.3
C4–H14 1.068 1.089 62.0
C4–H15 1.103 1.092 -23.4
C5–H16 1.118 1.096 -64.0
Si6–H17 1.449 1.471 41.9
Si6–H18 1.465 1.476 19.1
Si6–H19 1.471 1.471 2.0

**CC(=O)O/N=C/c1ccco1**

Energy above the relaxed shape: 331.7 kJ/mol

{"atoms": ["C", "C", "O", "O", "N", "C", "C", "C", "C", "C", "O", "H", "H", "H", "H", "H", "H", "H"],
 "positions": [[0.873, -2.478, 2.088], [0.059, -1.629, 2.88], [-0.494, -1.548, 3.926], [-0.454, -0.299, 2.234], [-0.133, -0.348, 0.843], [-0.533, 0.666, 0.408], [-0.306, 1.031, -0.919], [-0.711, 2.19, -1.763], [-0.312, 1.982, -3.036], [0.46, 0.815, -3.025], [0.43, 0.156, -1.839], [0.23, -2.807, 1.363], [1.138, -3.299, 2.761], [1.638, -1.916, 1.842], [-1.192, 1.564, 0.965], [-1.369, 2.98, -1.318], [-0.317, 2.732, -3.821], [0.902, 0.161, -3.611]],
 "forces": [[-164.6, -283.8, 355.9], [-450.2, 571.4, 141.8], [123.5, -249.9, 126.3], [204.8, -331.4, -93.1], [222.8, -586.4, 470.6], [-434.8, 947.1, -262.6], [36.7, 191.2, -608.6], [-115.4, -196.0, 565.9], [245.1, -78.4, -208.3], [-264.7, 177.5, 296.7], [-162.1, 262.7, 218.6], [-84.7, -81.1, -234.5], [23.0, 2.7, -34.9], [377.3, 209.4, -200.5], [177.3, -250.7, -87.5], [89.4, -71.2, -71.5], [-22.6, -47.4, -1.6], [199.0, -185.7, -372.9]]}

Bond to hydrogen, length, relaxed length, force on H away from its neighbour:
C1–H12 1.023 1.086 245.4
C1–H13 1.094 1.084 -17.9
C1–H14 0.981 1.088 464.7
C6–H15 1.245 1.085 -313.7
C8–H16 1.120 1.075 -131.1
C9–H17 1.086 1.074 -31.5
C10–H18 0.983 1.074 435.3

**N#CC[C@H]1C(=O)OC[C@H]1[SiH3]**

Energy above the relaxed shape: 131.4 kJ/mol

{"atoms": ["N", "C", "C", "C", "C", "O", "O", "C", "C", "Si", "H", "H", "H", "H", "H", "H", "H", "H", "H"],
 "positions": [[1.381, 3.105, -1.083], [0.968, 2.454, -0.221], [0.458, 1.575, 0.83], [0.77, 0.118, 0.516], [0.27, -0.767, 1.766], [0.176, -0.539, 2.788], [-0.033, -2.002, 1.103], [0.197, -1.996, -0.319], [0.148, -0.518, -0.732], [-1.622, 0.017, -1.124], [0.906, 1.846, 1.784], [-0.617, 1.733, 0.929], [1.858, -0.005, 0.476], [-0.568, -2.621, -0.769], [1.176, -2.438, -0.51], [0.761, -0.345, -1.617], [-2.092, -0.803, -2.256], [-2.474, -0.231, 0.056], [-1.675, 1.447, -1.478]],
 "forces": [[0.8, -0.1, -0.6], [-2.0, 6.5, 4.3], [4.4, 5.8, -18.2], [-18.8, 6.6, 101.7], [203.5, -390.7, -2038.3], [-170.2, 341.5, 1718.6], [-22.2, -16.9, 108.0], [6.0, 36.5, 76.4], [-5.6, 4.2, 41.3], [8.1, -4.3, 1.8], [3.6, 5.0, 1.3], [-2.2, 1.6, -2.0], [-3.0, -2.9, 6.2], [-4.7, 0.3, 1.1], [2.5, 1.6, -3.7], [4.3, 3.0, 2.7], [-1.4, 0.5, -0.3], [-1.8, 1.6, 0.1], [-1.3, 0.2, -0.2]]}

Bond to hydrogen, length, relaxed length, force on H away from its neighbour:
C3–H11 1.088 1.088 3.9
C3–H12 1.091 1.091 2.2
C4–H13 1.096 1.096 -2.9
C8–H14 1.086 1.086 2.7
C8–H15 1.091 1.091 2.2
C9–H16 1.090 1.090 0.7
Si10–H17 1.475 1.475 0.4
Si10–H18 1.476 1.476 0.8
Si10–H19 1.474 1.474 0.3